Conformers (calculated, isolated molecules, atoms numbered as in the SMILES, hydrogens last, from a machine-learned potential, ±0.4 kJ/mol)

Nc1ccc([C@H]2C(=O)NC(=O)[C@H]2C(F)F)cc1

conformer: shape, relative energy (kJ/mol)
1: H18-N1-C2-C3 25°; C4-C5-C6-C7 -32°; C10-C12-C13-F14 -68°, 0.0
2: H18-N1-C2-C3 -157°; C4-C5-C6-C7 -44°; C10-C12-C13-F14 178°, 1.4
3: H18-N1-C2-C3 157°; C4-C5-C6-C7 -34°; C10-C12-C13-F14 65°, 2.3
4: H18-N1-C2-C3 26°; C4-C5-C6-C7 148°; C10-C12-C13-F14 -168°, 9.2

Nc1ccc([C@H]2C(=O)NC(=O)[C@@H]2C(F)F)cc1

1: H18-N1-C2-C3 -156°; C4-C5-C6-C7 155°; C10-C12-C13-F14 179°, 0.0
2: H18-N1-C2-C3 25°; C4-C5-C6-C7 105°; C10-C12-C13-F14 -55°, 11.2

Nc1ccc([C@H]2C(=O)NC(=O)[C@H]2[C@H]2CO2)cc1

1: H18-N1-C2-C3 -27°; C4-C5-C6-C7 140°; C10-C12-C13-C14 -31°, 0.0
2: H18-N1-C2-C3 -156°; C4-C5-C6-C7 -41°; C10-C12-C13-C14 -30°, 0.8
3: H18-N1-C2-C3 -26°; C4-C5-C6-C7 130°; C10-C12-C13-C14 -163°, 10.5
4: H18-N1-C2-C3 157°; C4-C5-C6-C7 -30°; C10-C12-C13-C14 -152°, 11.3

Nc1ccc([C@H]2C(=O)NC(=O)[C@H]2[C@@H]2CO2)cc1

1: H18-N1-C2-C3 -157°; C4-C5-C6-C7 158°; C10-C12-C13-C14 -89°, 0.0
2: H18-N1-C2-C3 26°; C4-C5-C6-C7 159°; C10-C12-C13-C14 -88°, 0.4
3: H18-N1-C2-C3 156°; C4-C5-C6-C7 -27°; C10-C12-C13-C14 154°, 9.5
4: H18-N1-C2-C3 27°; C4-C5-C6-C7 -58°; C10-C12-C13-C14 4°, 10.4

Nc1ccc([C@H]2C(=O)NC(=O)[C@@H]2[C@@H]2CO2)cc1

1: H18-N1-C2-C3 157°; C4-C5-C6-C7 -50°; C10-C12-C13-C14 20°, 0.0
2: H18-N1-C2-C3 26°; C4-C5-C6-C7 -23°; C10-C12-C13-C14 -84°, 3.3
3: H18-N1-C2-C3 -26°; C4-C5-C6-C7 -125°; C10-C12-C13-C14 20°, 5.6
4: H18-N1-C2-C3 26°; C4-C5-C6-C7 -51°; C10-C12-C13-C14 159°, 7.7

Nc1ccc([C@H]2C(=O)NC(=O)[C@H]2CCO)cc1

1: H18-N1-C2-C3 -157°; C4-C5-C6-C7 -27°; C10-C12-C13-C14 -51°; C12-C13-C14-O15 -46°; C13-C14-O15-H29 83°; hydrogen bond O15-H···O11 2.15 Å, 0.0
2: H18-N1-C2-C3 -26°; C4-C5-C6-C7 -49°; C10-C12-C13-C14 -69°; C12-C13-C14-O15 82°; C13-C14-O15-H29 -56°; hydrogen bond O15-H···O11 1.87 Å, 0.1
3: H18-N1-C2-C3 26°; C4-C5-C6-C7 -60°; C10-C12-C13-C14 -160°; C12-C13-C14-O15 -56°; C13-C14-O15-H29 -56°, 0.8
4: H18-N1-C2-C3 26°; C4-C5-C6-C7 -61°; C10-C12-C13-C14 -174°; C12-C13-C14-O15 56°; C13-C14-O15-H29 178°, 2.6
5: H18-N1-C2-C3 157°; C4-C5-C6-C7 -53°; C10-C12-C13-C14 -75°; C12-C13-C14-O15 -62°; C13-C14-O15-H29 172°, 4.1